Enthalpies of isomers (calculated, gas phase, 298.15 K):

C9H18Si (±0.8 kJ/mol):

isomer                          relative enthalpy (kJ/mol)
C=C[C@@H]1CC[C@@H]1[Si](C)(C)C  4.6
C=C[C@@H]1CC[C@H]1[Si](C)(C)C   0.0

C11H19BrN6O2Si (±4 kJ/mol):

isomer                                      relative enthalpy (kJ/mol)
CN(C)CNC[Si](C)(C)n1cc(Oc2nocc2Br)nn1       60.9
CC(C)n1nnnc1C[C@@H](O)C[Si](C)(C)c1nnoc1Br  0.0

C15H21N (±1.1 kJ/mol):

isomer                                relative enthalpy (kJ/mol)
Nc1ccc([C@@H]2CC[C@@H](C3CCC3)C2)cc1  0.3
Nc1ccc([C@@H]2CC[C@H](C3CCC3)C2)cc1   0.0